Proton affinities, computed (isolated molecules, 298.15 K, machine-learned potential, ±2 kJ/mol):

O=C(O)c1cccs1:

ion formed: atom; proton affinity (kJ/mol)
- OC(=[OH+])c1cccs1: O; 826.4

CC(C)(C)COC(=O)NCC=O:

- CC(C)(C)COC(=[OH+])NCC=O: O; 882.2
- CC(C)(C)C[OH+]C(=O)NCC=O: O; 804.1

C=CC(OC(=O)CC(=C)C)c1ccc(F)cc1:

- C=CC(OC(=[OH+])CC(=C)C)c1ccc(F)cc1: O; 867.1
- C=CC([OH+]C(=O)CC(=C)C)c1ccc(F)cc1: O; 784.8